Computed geometry of CCC[C@@H](F)OC, C5H11FO (gas phase, Å, at the energy minimum)

Rotational constants (GHz): 4.979, 1.339, 1.117

18
CCC[C@@H](F)OC C5H11FO
H 2.0802 2.2415 0.8613
H 2.2721 2.5789 -0.8757
H -0.4093 -1.0233 1.5316
H 0.4017 -1.7367 -0.7331
H -1.6787 -2.8157 0.3140
H -0.5867 -0.4810 -1.4739
H 1.6974 0.0297 0.4822
H -2.7600 -1.8337 1.3001
H -1.4073 0.2024 0.7763
C 1.5532 2.4907 -0.0628
F 1.9494 0.1161 -1.4865
H 1.0259 3.4303 0.0639
O 0.5732 1.5072 -0.3572
C -0.9796 -0.7891 0.6290
H -2.6825 -1.5829 -0.4417
C 1.0813 0.2327 -0.4017
C -2.0888 -1.8138 0.4430
C -0.0416 -0.7533 -0.5687